**Conformers of c1ccc(O[C@H]2CCC[C@H]3N[C@H]3C2)cc1 (calculated, isolated molecules, atoms numbered as in the SMILES, hydrogens last, machine-learned potential, ±0.4 kJ/mol)**

conformer	shape	ΔE (kJ/mol)
1	C3-C4-O5-C6 -3°; C4-O5-C6-C7 163°	0.00
2	C3-C4-O5-C6 5°; C4-O5-C6-C7 77°	1.33
3	C3-C4-O5-C6 -1°; C4-O5-C6-C7 161°	7.36
4	C3-C4-O5-C6 -176°; C4-O5-C6-C7 77°	7.76